**Computed bonds broken and formed (gas phase, 298.15 K, bond dissociation enthalpies in kcal/mol, ±0.6 kcal/mol)**

C=CC(OC=Cc1ccc(OC)cc1)C1CO1 + hydrogen ([H][H]) -> ethylene (C=C) + COc1ccc(C=COCC2CO2)cc1: ΔH -4.5 kcal/mol
  broken: C-C in C=CC(OC=Cc1ccc(OC)cc1)C1CO1 97.2, H-H in hydrogen ([H][H]) 104.1
  formed: C-H in ethylene (C=C) 110.5, C-H in COc1ccc(C=COCC2CO2)cc1 95.3